Proton affinities, calculated (gas phase, 298.15 K, machine-learned potential, ±0.02 eV)

**CC(Oc1ccccc1)O[N+](=O)[O-]**

ion formed	atom	proton affinity (eV)
CC(O[N+](=O)[O-])[OH+]c1ccccc1	O	8.145

**NCNC(=O)NCO**

ion formed	atom	proton affinity (eV)
NCNC(=[OH+])NCO	O	9.721
[NH3+]CNC(=O)NCO	N	9.719